Calculated acidities of C=CCCC(=O)ON=C (gas phase, 298.15 K, machine-learned potential, ±2 kJ/mol)

{"ion_formed": "C=CC[CH-]C(=O)ON=C", "atom": "C", "deprotonation_enthalpy_kj_per_mol": 1519.2}